Calculated isomers (gas phase, 298.15 K)

C13H17NS2 (±0.3 kcal/mol)

isomer: relative enthalpy (kcal/mol)
CSc1cccc(NC[C@@H]2C[C@@H]3S[C@@H]3C2)c1: 1.8
CSc1cccc(NC[C@H]2C[C@@H]3S[C@@H]3C2)c1: 0.0

C7H9FSi (±0.4 kcal/mol)

FCc1ccc([SiH3])cc1: 5.0
Fc1cccc(C[SiH3])c1: 0.0

C6H14ClO2P (±0.2 kcal/mol)

CP(C)C[C@@H](O)[C@H](O)CCl: 0.5
CP(C)C[C@@H](O)[C@@H](O)CCl: 0.0

C9H10N8O3 (±0.3 kcal/mol)

Cn1ccc([C@@H](Oc2nnn[nH]2)[C@H](O)c2ncon2)n1: 0.0
Cn1ccc([C@@H](Oc2nnn[nH]2)[C@@H](O)c2ncon2)n1: 0.0